Computed conformers (gas phase, atoms numbered as in the SMILES, hydrogens last, from a machine-learned potential, ±0.4 kJ/mol):

**CC[C@H](CC(N)=O)OC(C)=O**

conformer,shape,energy above the lowest (kJ/mol)
1,C1-C2-C3-C4 -179°; C2-C3-C4-C5 178°; C3-C4-C5-N6 -25°; C4-C5-N6-H20 20°; C2-C3-O8-C9 -122°; hydrogen bond N6-H···O11 2.08 Å,0.00
2,C1-C2-C3-C4 66°; C2-C3-C4-C5 96°; C3-C4-C5-N6 76°; C4-C5-N6-H20 -10°; C2-C3-O8-C9 -161°; hydrogen bond N6-H···O11 2.17 Å,1.28
3,C1-C2-C3-C4 -175°; C2-C3-C4-C5 72°; C3-C4-C5-N6 -171°; C4-C5-N6-H20 -170°; C2-C3-O8-C9 -159°,4.52
4,C1-C2-C3-C4 57°; C2-C3-C4-C5 167°; C3-C4-C5-N6 76°; C4-C5-N6-H20 -17°; C2-C3-O8-C9 -81°,7.69

**CC[C@H](CCN)OC(C)=O**

conformer,shape,energy above the lowest (kJ/mol)
1,C1-C2-C3-C4 -66°; C2-C3-C4-C5 178°; C3-C4-C5-N6 -63°; C4-C5-N6-H21 80°; C2-C3-O7-C8 -136°; hydrogen bond N6-H···O10 2.21 Å,0.00
2,C1-C2-C3-C4 -178°; C2-C3-C4-C5 177°; C3-C4-C5-N6 180°; C4-C5-N6-H21 66°; C2-C3-O7-C8 -134°,6.05
3,C1-C2-C3-C4 -70°; C2-C3-C4-C5 177°; C3-C4-C5-N6 -64°; C4-C5-N6-H21 171°; C2-C3-O7-C8 -82°,6.48
4,C1-C2-C3-C4 56°; C2-C3-C4-C5 57°; C3-C4-C5-N6 56°; C4-C5-N6-H21 -179°; C2-C3-O7-C8 -82°,8.60
5,C1-C2-C3-C4 55°; C2-C3-C4-C5 61°; C3-C4-C5-N6 175°; C4-C5-N6-H21 58°; C2-C3-O7-C8 -153°,9.96